Calculated bond dissociation enthalpies (isolated molecules, 298.15 K, some bonds left out, from a machine-learned potential, ±0.6 kcal/mol)

**CC(C)(C)C12CCC(Cl)C1OC2**

bond: radicals formed | bond dissociation enthalpy (kcal/mol)
- C-C: [CH3] + C[C](C)C12CCC(Cl)C1OC2 | 85.4
- C-Cl: CC(C)(C)C12CC[CH]C1OC2 + [Cl] | 86.2
- C-C: C[C](C)C + ClC1CC[C]2COC21 | 92.7
- C-H: CC(C)(C)C12[CH]OC1C(Cl)CC2 + [H] | 95.3
- C-H: CC(C)(C)C12CC[C](Cl)C1OC2 + [H] | 98.1
- C-H: CC(C)(C)C12C[CH]C(Cl)C1OC2 + [H] | 98.3
- C-H: CC(C)(C)C12[CH]CC(Cl)C1OC2 + [H] | 98.8
- C-H: CC(C)(C)C12CCC(Cl)[C]1OC2 + [H] | 101.5
- C-H: [CH2]C(C)(C)C12CCC(Cl)C1OC2 + [H] | 101.7

**CC(C)(C)C12CCCC1CC2**

- C-C: [CH3] + C[C](C)C12CCCC1CC2 | 85.4
- C-C: C[C](C)C + C1C[C]2CCC2C1 | 89.2
- C-H: CC(C)(C)C12[CH]CCC1CC2 + [H] | 97.5
- C-H: CC(C)(C)C12CC[CH]C1CC2 + [H] | 98.0
- C-H: CC(C)(C)C12[CH]CC1CCC2 + [H] | 98.5
- C-H: CC(C)(C)C12C[CH]CC1CC2 + [H] | 98.9
- C-H: CC(C)(C)C12C[CH]C1CCC2 + [H] | 99.1
- C-H: [CH2]C(C)(C)C12CCCC1CC2 + [H] | 101.4
- C-H: CC(C)(C)C12CCC[C]1CC2 + [H] | 101.9

**CC(C)(C)C12CCCCCC(Cl)C1(F)NCC2**

- C-C: C[C](C)C + FC12NCC[C]1CCCCCC2Cl | 65.6
- C-Cl: CC(C)(C)C12CCCCC[CH]C1(F)NCC2 + [Cl] | 76.1
- C-C: [CH3] + C[C](C)C12CCCCCC(Cl)C1(F)NCC2 | 77.7
- C-H: CC(C)(C)C12CCCCC[C](Cl)C1(F)NCC2 + [H] | 93.6
- C-H: CC(C)(C)C12CCCC[CH]C(Cl)C1(F)NCC2 + [H] | 94.2
- C-H: CC(C)(C)C12C[CH]NC1(F)C(Cl)CCCCC2 + [H] | 94.4
- C-H: CC(C)(C)C12[CH]CNC1(F)C(Cl)CCCCC2 + [H] | 94.9
- C-H: CC(C)(C)C12C[CH]CCCC(Cl)C1(F)NCC2 + [H] | 96.4
- C-H: CC(C)(C)C12CC[CH]CCC(Cl)C1(F)NCC2 + [H] | 97.2
- C-H: CC(C)(C)C12CCC[CH]CC(Cl)C1(F)NCC2 + [H] | 97.6
- C-H: CC(C)(C)C12[CH]CCCCC(Cl)C1(F)NCC2 + [H] | 97.7
- N-H: CC(C)(C)C12CCCCCC(Cl)C1(F)[N]CC2 + [H] | 99.5
- C-H: [CH2]C(C)(C)C12CCCCCC(Cl)C1(F)NCC2 + [H] | 101.7

**CC(C)(C)C12CCSCC1CCC2F**

- C-C: C[C](C)C + FC1CCC2CSCC[C]12 | 72.0
- C-C: [CH3] + C[C](C)C12CCSCC1CCC2F | 79.4
- C-H: CC(C)(C)C12CCS[CH]C1CCC2F + [H] | 89.3
- C-H: CC(C)(C)C12C[CH]SCC1CCC2F + [H] | 90.4
- C-H: CC(C)(C)C12CCSC[C]1CCC2F + [H] | 92.4
- C-H: CC(C)(C)C12CCSCC1CC[C]2F + [H] | 96.3
- C-H: CC(C)(C)C12[CH]CSCC1CCC2F + [H] | 97.6
- C-H: CC(C)(C)C12CCSCC1C[CH]C2F + [H] | 98.0
- C-H: CC(C)(C)C12CCSCC1[CH]CC2F + [H] | 98.1
- C-H: [CH2]C(C)(C)C12CCSCC1CCC2F + [H] | 101.9
- C-F: CC(C)(C)C12[CH]CCC1CSCC2 + [F] | 109.9